## Conformers of C=C(CO/C=C\OC)[N+](=O)[O-], computed (isolated molecules, atoms numbered as in the SMILES, hydrogens last, from a machine-learned potential, ±0.4 kJ/mol)

conformer,shape,ΔE (kJ/mol)
1,C1-C2-C3-O4 -23°; C2-C3-O4-C5 -69°; C3-O4-C5-C6 -1°; C5-C6-O7-C8 143°; C1-C2-N9-O10 -161°,0.00
2,C1-C2-C3-O4 5°; C2-C3-O4-C5 82°; C3-O4-C5-C6 -138°; C5-C6-O7-C8 -176°; C1-C2-N9-O10 -3°,2.73
3,C1-C2-C3-O4 -5°; C2-C3-O4-C5 -82°; C3-O4-C5-C6 139°; C5-C6-O7-C8 164°; C1-C2-N9-O10 -176°,2.74
4,C1-C2-C3-O4 -21°; C2-C3-O4-C5 -74°; C3-O4-C5-C6 2°; C5-C6-O7-C8 -166°; C1-C2-N9-O10 12°,3.67
5,C1-C2-C3-O4 0°; C2-C3-O4-C5 168°; C3-O4-C5-C6 23°; C5-C6-O7-C8 -152°; C1-C2-N9-O10 2°,5.50